Bond lengths and angles (calculated, gas phase, atoms numbered as in the SMILES, hydrogens last)

COCc1cc[nH]n1:

| bond | length (Å) |
| --- | --- |
| C1-O2 | 1.412 |
| O2-C3 | 1.415 |
| C3-C4 | 1.495 |
| C4:C5 | 1.412 |
| C5:C6 | 1.374 |
| C6:N7 | 1.352 |
| N7:N8 | 1.344 |
| N8:C4 | 1.330 |

| angle | value (degrees) |
| --- | --- |
| C1-O2-C3 | 112.1 |
| O2-C3-C4 | 112.7 |
| C3-C4-C5 | 128.0 |
| C3-C4-N8 | 120.6 |
| C5-C4-N8 | 111.4 |
| C4-C5-C6 | 104.7 |
| C5-C6-N7 | 106.3 |
| C6-N7-N8 | 113.0 |
| N7-N8-C4 | 104.5 |

COc1cc(-c2ccc(C#N)cc2)n[nH]1:

| bond | length (Å) |
| --- | --- |
| C1-O2 | 1.423 |
| O2-C3 | 1.337 |
| C3:C4 | 1.376 |
| C4:C5 | 1.420 |
| C5-C6 | 1.466 |
| C6:C7 | 1.396 |
| C7:C8 | 1.386 |
| C8:C9 | 1.395 |
| C9-C10 | 1.433 |
| C10#N11 | 1.158 |
| C9:C12 | 1.398 |
| C12:C13 | 1.384 |
| C5:N14 | 1.329 |
| N14:N15 | 1.350 |
| N15:C3 | 1.347 |
| C13:C6 | 1.399 |

| angle | value (degrees) |
| --- | --- |
| C1-O2-C3 | 113.8 |
| O2-C3-C4 | 134.0 |
| O2-C3-N15 | 118.5 |
| C4-C3-N15 | 107.4 |
| C3-C4-C5 | 103.7 |
| C4-C5-C6 | 128.1 |
| C4-C5-N14 | 111.8 |
| C6-C5-N14 | 120.1 |
| C5-C6-C7 | 120.8 |
| C5-C6-C13 | 120.2 |
| C7-C6-C13 | 119.0 |
| C6-C7-C8 | 120.8 |
| C7-C8-C9 | 119.7 |
| C8-C9-C10 | 119.9 |